## Bond dissociation enthalpies of C=CN(C)Cc1ccc(F)cc1 (computed, gas phase, 298.15 K, from a machine-learned potential, ±2 kJ/mol)

{"bond": "C-F", "radicals_formed": "C=CN(C)Cc1cc[c]cc1 + [F] (fluorine atom)", "bond_dissociation_enthalpy_kj_per_mol": 530}
{"bond": "C-H", "radicals_formed": "C=CN(C)Cc1c[c]c(F)cc1 + [H] (hydrogen atom)", "bond_dissociation_enthalpy_kj_per_mol": 481}
{"bond": "C-H", "radicals_formed": "[CH]=CN(C)Cc1ccc(F)cc1 + [H] (hydrogen atom)", "bond_dissociation_enthalpy_kj_per_mol": 474}
{"bond": "C-H", "radicals_formed": "C=CN(C)Cc1[c]cc(F)cc1 + [H] (hydrogen atom)", "bond_dissociation_enthalpy_kj_per_mol": 473}
{"bond": "C-H", "radicals_formed": "C=[C]N(C)Cc1ccc(F)cc1 + [H] (hydrogen atom)", "bond_dissociation_enthalpy_kj_per_mol": 447}
{"bond": "C-N", "radicals_formed": "[CH]=C (vinyl radical) + C[N]Cc1ccc(F)cc1", "bond_dissociation_enthalpy_kj_per_mol": 403}
{"bond": "C-C", "radicals_formed": "[CH2]N(C)C=C + Fc1cc[c]cc1", "bond_dissociation_enthalpy_kj_per_mol": 394}
{"bond": "C-H", "radicals_formed": "[CH2]N(C=C)Cc1ccc(F)cc1 + [H] (hydrogen atom)", "bond_dissociation_enthalpy_kj_per_mol": 384}
{"bond": "C-H", "radicals_formed": "C=CN(C)[CH]c1ccc(F)cc1 + [H] (hydrogen atom)", "bond_dissociation_enthalpy_kj_per_mol": 349}
{"bond": "C-N", "radicals_formed": "C=C[N]Cc1ccc(F)cc1 + [CH3] (methyl radical)", "bond_dissociation_enthalpy_kj_per_mol": 295}
{"bond": "C-N", "radicals_formed": "C=C[N]C + [CH2]c1ccc(F)cc1", "bond_dissociation_enthalpy_kj_per_mol": 244}